Relaxed molecules: calculated positions (bohr); atoms in no particular order

H1: at (-4.007, -1.727, -2.827)
C2: at (1.192, -1.444, 0.980)
H3: at (-2.780, -1.060, -5.908)
O4: at (-1.251, -6.052, -4.089)
H5: at (0.347, 6.401, 4.395)
S6: at (0.008, -3.616, -3.558)
H7: at (3.554, 5.034, 4.154)
C8: at (0.253, -3.412, -0.159)
H9: at (4.150, 0.754, 2.285)
H10: at (-1.441, 2.600, 2.480)
C11: at (2.125, 0.628, 1.993)
C12: at (0.576, 2.763, 2.781)
H13: at (-1.555, 0.592, -3.226)
C14: at (-2.343, -1.184, -3.903)
C15: at (1.544, 4.847, 3.833)
H16: at (-0.375, -5.126, 0.769)

Bonds of each atom but hydrogen, with their lengths:
C2: C8 2.460, C11 2.488
O4: S6 2.793
S6: O4 2.793, C8 3.414, C14 3.400
C8: C2 2.460, S6 3.414, H16 2.048
C11: C2 2.488, H9 2.050, C12 2.753
C12: H10 2.046, C11 2.753, C15 2.527
C14: H1 2.055, H3 2.056, S6 3.400, H13 2.058
C15: H5 2.040, H7 2.044, C12 2.527

Double bonds: C2=C8, C2=C11, O4=S6, C12=C15

SMILES: C=CC=C=C[S@](C)=O

Atoms in the order of the SMILES: C15, C12, C11, C2, C8, S6, C14, O4

O1: at (0.811, -0.798, -1.597)
H2: at (-0.666, -3.747, -6.875)
H3: at (-2.718, -6.808, -4.183)
H4: at (3.817, 2.162, 1.086)
C5: at (1.867, 2.807, 0.888)
H6: at (1.868, 4.061, -0.751)
Si7: at (-0.585, -5.032, -4.404)
O8: at (2.920, 6.307, 3.368)
H9: at (1.825, -6.416, -4.204)
C10: at (0.161, 0.623, 0.445)
O11: at (-0.432, 4.071, 4.652)
C12: at (-1.937, -0.329, 1.568)
C13: at (-0.926, -2.730, -1.796)
H14: at (-4.217, -3.733, 0.443)
C15: at (1.255, 4.387, 3.168)
C16: at (-2.636, -2.497, 0.114)
H17: at (2.443, 7.244, 4.860)
H18: at (-2.849, 0.430, 3.214)

Bonds of each atom but hydrogen, with their lengths:
O1: C10 2.571, C13 2.606
C5: H4 2.063, H6 2.064, C10 2.807, C15 2.841
Si7: H2 2.786, H3 2.784, H9 2.786, C13 3.495
O8: C15 2.549, H17 1.825
C10: O1 2.571, C5 2.807, C12 2.563
O11: C15 2.269
C12: C10 2.563, C16 2.702, H18 2.029
C13: O1 2.606, Si7 3.495, C16 2.574
C15: C5 2.841, O8 2.549, O11 2.269
C16: C12 2.702, C13 2.574, H14 2.034

Double bond: O11=C15
Aromatic bonds: O1:C10, O1:C13, C10:C12, C12:C16, C13:C16

SMILES: O=C(O)Cc1ccc([SiH3])o1

Atoms in the order of the SMILES: O11, C15, O8, C5, C10, C12, C16, C13, Si7, O1